## Computed tautomeric equilibria (isolated molecules, 298.15 K, ±0.4 kcal/mol)

tautomer A,tautomer B,ΔH (A to B) (kcal/mol),ΔG (A to B) (kcal/mol)
CN=C(O)NC=C(N)O,CNC(=O)NCC(N)=O,-36.9,-37.6
CNC(=O)NCC(=N)O,CNC(=O)NCC(N)=O,-11.2,-11.6
CN=C(O)NCC(N)=O,CNC(=O)NCC(N)=O,-17.2,-17.4
CNC(O)=NCC(N)=O,CNC(=O)NCC(N)=O,-13.5,-14.1
CS(=O)(=O)COC(O)C=N,CS(=O)(=O)COC(=O)CN,-20.5,-21.1
CS(=O)(=O)COC(O)=CN,CS(=O)(=O)COC(=O)CN,-22.5,-23.7